# Electron affinities of radicals (calculated, isolated molecules, 298.15 K, ±2 kJ/mol)

radical: anion | electron affinity (kJ/mol)
NCNC(=O)[CH]O: NCNC(=O)[CH-]O | 113.8
Nc1ccc(CNC(=O)[CH]C2CC2)cc1: Nc1ccc(CNC(=O)[CH-]C2CC2)cc1 | 140.9
[NH]CNC(=O)CO: [NH-]CNC(=O)CO | 165.6
[NH]c1ccc(CNC(=O)CC2CC2)cc1: [NH-]c1ccc(CNC(=O)CC2CC2)cc1 | 183.4
O=C([CH]B(O)O)NCS: O=C([CH-]B(O)O)NCS | 248.9
NCNC(=O)C[O]: NCNC(=O)C[O-] | 257.0
O=C(CB(O)O)NC[S]: O=C(CB(O)O)NC[S-] | 270.8
Nc1ccc(C[N]C(=O)CC2CC2)cc1: Nc1ccc(C[N-]C(=O)CC2CC2)cc1 | 274.3
NC[N]C(=O)CO: NC[N-]C(=O)CO | 309.9
NC[N]C(=O)C[N+](=O)[O-]: NC[N-]C(=O)C[N+](=O)[O-] | 340.1
O=C(CB(O)O)[N]CS: O=C(CB(O)O)[N-]CS | 342.6
[O]B(O)CC(=O)NCS: O=C(CB([O-])O)NCS | 368.8